Bond lengths and angles, computed (gas phase, atoms numbered as in the SMILES, hydrogens last):

O[C@H]1CCN(Cl)C1:

bond,length (Å)
O1-C2,1.415
C2-C3,1.547
C3-C4,1.535
C4-N5,1.471
N5-Cl6,1.732
N5-C7,1.467
C7-C2,1.522

angle,value (degrees)
O1-C2-C3,112.3
O1-C2-C7,111.2
C3-C2-C7,102.9
C2-C3-C4,104.9
C3-C4-N5,102.0
C4-N5-Cl6,110.9
C4-N5-C7,103.7
Cl6-N5-C7,111.4
N5-C7-C2,99.5

NC/C(Cc1ccco1)=N/O:

bond,length (Å)
N1-C2,1.463
C2-C3,1.499
C3-C4,1.505
C4-C5,1.489
C5:C6,1.356
C6:C7,1.433
C7:C8,1.353
C8:O9,1.362
C3=N10,1.278
N10-O11,1.407
O9:C5,1.366

angle,value (degrees)
N1-C2-C3,109.4
C2-C3-C4,118.8
C2-C3-N10,116.2
C4-C3-N10,125.0
C3-C4-C5,110.9
C4-C5-C6,133.5
C4-C5-O9,116.4
C6-C5-O9,110.1
C5-C6-C7,106.4
C6-C7-C8,106.1
C7-C8-O9,110.6
C8-O9-C5,106.9
C3-N10-O11,111.6

C=Cc1cc(/C=C\c2nnno2)ccc1/N=N/c1cnoc1:

bond,length (Å)
C1=C2,1.337
C2-C3,1.470
C3:C4,1.399
C4:C5,1.391
C5-C6,1.461
C6=C7,1.349
C7-C8,1.448
C8:N9,1.304
N9:N10,1.374
N10:N11,1.250
N11:O12,1.409
C5:C13,1.408
C13:C14,1.377
C14:C15,1.400
C15-N16,1.419
N16=N17,1.258
N17-C18,1.393
C18:C19,1.428
C19:N20,1.302
N20:O21,1.404
O21:C22,1.333
C15:C3,1.404
C22:C18,1.360
O12:C8,1.336

angle,value (degrees)
C1-C2-C3,124.1
C2-C3-C4,120.4
C2-C3-C15,121.3
C4-C3-C15,118.3
C3-C4-C5,121.7
C4-C5-C6,124.8
C4-C5-C13,118.7
C6-C5-C13,116.5
C5-C6-C7,134.1
C6-C7-C8,131.3
C7-C8-N9,133.1
C7-C8-O12,115.3
N9-C8-O12,111.6
C8-N9-N10,104.5